Calculated bond lengths and angles (isolated molecules, atoms numbered as in the SMILES, hydrogens last)

CC(=O)c1ccc(N)nc1:

| bond | length (Å) |
| --- | --- |
| C1-C2 | 1.508 |
| C2=O3 | 1.217 |
| C2-C4 | 1.483 |
| C4:C5 | 1.403 |
| C5:C6 | 1.372 |
| C6:C7 | 1.409 |
| C7-N8 | 1.370 |
| C7:N9 | 1.333 |
| N9:C10 | 1.336 |
| C10:C4 | 1.388 |

| angle | value (degrees) |
| --- | --- |
| C1-C2-O3 | 120.9 |
| C1-C2-C4 | 118.6 |
| O3-C2-C4 | 120.5 |
| C2-C4-C5 | 119.6 |
| C2-C4-C10 | 123.2 |
| C5-C4-C10 | 117.2 |
| C4-C5-C6 | 119.5 |
| C5-C6-C7 | 118.4 |
| C6-C7-N8 | 120.8 |
| C6-C7-N9 | 123.0 |
| N8-C7-N9 | 116.3 |
| C7-N9-C10 | 117.4 |
| N9-C10-C4 | 124.4 |

CC(=O)c1ccc(O)cn1:

| bond | length (Å) |
| --- | --- |
| C1-C2 | 1.502 |
| C2=O3 | 1.215 |
| C2-C4 | 1.497 |
| C4:C5 | 1.395 |
| C5:C6 | 1.382 |
| C6:C7 | 1.390 |
| C7-O8 | 1.356 |
| C7:C9 | 1.393 |
| C9:N10 | 1.330 |
| N10:C4 | 1.336 |

| angle | value (degrees) |
| --- | --- |
| C1-C2-O3 | 122.4 |
| C1-C2-C4 | 117.6 |
| O3-C2-C4 | 119.9 |
| C2-C4-C5 | 119.7 |
| C2-C4-N10 | 117.4 |
| C5-C4-N10 | 122.9 |
| C4-C5-C6 | 119.1 |
| C5-C6-C7 | 118.1 |
| C6-C7-O8 | 118.4 |
| C6-C7-C9 | 119.0 |
| O8-C7-C9 | 122.7 |
| C7-C9-N10 | 123.1 |
| C9-N10-C4 | 117.9 |

CC(=O)c1ccc([N+](=O)[O-])nc1:

| bond | length (Å) |
| --- | --- |
| C1-C2 | 1.504 |
| C2=O3 | 1.212 |
| C2-C4 | 1.499 |
| C4:C5 | 1.395 |
| C5:C6 | 1.384 |
| C6:C7 | 1.388 |
| C7-N8 | 1.491 |
| N8=O9 | 1.224 |
| N8-O10 | 1.212 |
| C7:N11 | 1.313 |
| N11:C12 | 1.335 |
| C12:C4 | 1.393 |

| angle | value (degrees) |
| --- | --- |
| C1-C2-O3 | 121.8 |
| C1-C2-C4 | 118.6 |
| O3-C2-C4 | 119.6 |
| C2-C4-C5 | 119.1 |
| C2-C4-C12 | 122.7 |
| C5-C4-C12 | 118.2 |
| C4-C5-C6 | 119.2 |
| C5-C6-C7 | 116.4 |
| C6-C7-N8 | 118.3 |
| C6-C7-N11 | 126.4 |
| N8-C7-N11 | 115.3 |
| C7-N8-O9 | 116.0 |
| C7-N8-O10 | 118.1 |
| O9-N8-O10 | 125.9 |

CC(C)(C)c1ccc(Br)cn1:

| bond | length (Å) |
| --- | --- |
| C1-C2 | 1.525 |
| C2-C3 | 1.531 |
| C2-C4 | 1.531 |
| C2-C5 | 1.521 |
| C5:C6 | 1.395 |
| C6:C7 | 1.390 |
| C7:C8 | 1.383 |
| C8-Br9 | 1.884 |
| C8:C10 | 1.390 |
| C10:N11 | 1.329 |
| N11:C5 | 1.342 |

| angle | value (degrees) |
| --- | --- |
| C1-C2-C3 | 109.2 |
| C1-C2-C4 | 109.2 |
| C1-C2-C5 | 112.2 |
| C3-C2-C4 | 109.3 |
| C3-C2-C5 | 108.5 |
| C4-C2-C5 | 108.4 |
| C2-C5-C6 | 123.4 |
| C2-C5-N11 | 115.3 |
| C6-C5-N11 | 121.3 |
| C5-C6-C7 | 119.7 |
| C6-C7-C8 | 118.0 |
| C7-C8-Br9 | 120.9 |
| C7-C8-C10 | 119.3 |
| Br9-C8-C10 | 119.9 |

CC(C)(C)c1ccc(C(C)(C)C)nc1:

| bond | length (Å) |
| --- | --- |
| C1-C2 | 1.527 |
| C2-C3 | 1.532 |
| C2-C4 | 1.533 |
| C2-C5 | 1.522 |
| C5:C6 | 1.394 |
| C6:C7 | 1.386 |
| C7:C8 | 1.395 |
| C8-C9 | 1.521 |
| C9-C10 | 1.525 |
| C9-C11 | 1.531 |
| C9-C12 | 1.531 |
| C8:N13 | 1.337 |
| N13:C14 | 1.335 |
| C14:C5 | 1.394 |

| angle | value (degrees) |
| --- | --- |
| C1-C2-C3 | 108.4 |
| C1-C2-C4 | 108.4 |
| C1-C2-C5 | 112.0 |
| C3-C2-C4 | 109.3 |
| C3-C2-C5 | 109.4 |
| C4-C2-C5 | 109.3 |
| C2-C5-C6 | 120.9 |
| C2-C5-C14 | 123.4 |
| C6-C5-C14 | 115.7 |
| C5-C6-C7 | 120.3 |
| C6-C7-C8 | 119.4 |
| C7-C8-C9 | 123.5 |
| C7-C8-N13 | 120.9 |
| C9-C8-N13 | 115.5 |

CC(C)(C)c1ccc(C(N)=O)cn1:

| bond | length (Å) |
| --- | --- |
| C1-C2 | 1.525 |
| C2-C3 | 1.532 |
| C2-C4 | 1.532 |
| C2-C5 | 1.521 |
| C5:C6 | 1.397 |
| C6:C7 | 1.386 |
| C7:C8 | 1.390 |
| C8-C9 | 1.493 |
| C9-N10 | 1.365 |
| C9=O11 | 1.216 |
| C8:C12 | 1.393 |
| C12:N13 | 1.331 |
| N13:C5 | 1.341 |

| angle | value (degrees) |
| --- | --- |
| C1-C2-C3 | 109.2 |
| C1-C2-C4 | 109.2 |
| C1-C2-C5 | 112.3 |
| C3-C2-C4 | 109.3 |
| C3-C2-C5 | 108.4 |
| C4-C2-C5 | 108.4 |
| C2-C5-C6 | 123.4 |
| C2-C5-N13 | 115.2 |
| C6-C5-N13 | 121.4 |
| C5-C6-C7 | 119.5 |
| C6-C7-C8 | 119.1 |
| C7-C8-C9 | 118.7 |
| C7-C8-C12 | 117.5 |
| C9-C8-C12 | 123.8 |